**Calculated bond dissociation enthalpy by substituent (gas phase, 298.15 K, from a machine-learned potential, ±1.9 kJ/mol)**

substituent: molecule; product; bond dissociation enthalpy (kJ/mol)
bromo: BrC1CCN(Br)CC1; Br[C]1CCN(Br)CC1 + [H]; 409
acetoxy: CC(=O)OC1CCN(Br)CC1; CC(=O)O[C]1CCN(Br)CC1 + [H]; 417
isopropyl: CC(C)C1CCN(Br)CC1; CC(C)[C]1CCN(Br)CC1 + [H]; 408
ethyl: CCC1CCN(Br)CC1; CC[C]1CCN(Br)CC1 + [H]; 409
trifluoromethyl: FC(F)(F)C1CCN(Br)CC1; FC(F)(F)[C]1CCN(Br)CC1 + [H]; 419
methoxy: COC1CCN(Br)CC1; CO[C]1CCN(Br)CC1 + [H]; 399
hydroxymethyl: OCC1CCN(Br)CC1; OC[C]1CCN(Br)CC1 + [H]; 408
vinyl: C=CC1CCN(Br)CC1; C=C[C]1CCN(Br)CC1 + [H]; 352
fluoro: FC1CCN(Br)CC1; F[C]1CCN(Br)CC1 + [H]; 417
amino: NC1CCN(Br)CC1; N[C]1CCN(Br)CC1 + [H]; 382
nitro: O=[N+]([O-])C1CCN(Br)CC1; O=[N+]([O-])[C]1CCN(Br)CC1 + [H]; 394
cyano: N#CC1CCN(Br)CC1; N#C[C]1CCN(Br)CC1 + [H]; 377

aminomethyl: CO[SiH2]CN; CO[SiH]CN + [H]; 392
methylsulfinyl: CO[SiH2]S(C)=O; CO[SiH]S(C)=O + [H]; 379
mercapto: CO[SiH2]S; CO[SiH]S + [H]; 387
H: CO[SiH3]; CO[SiH2] + [H]; 388
fluoromethyl: CO[SiH2]CF; CO[SiH]CF + [H]; 392
cyano: CO[SiH2]C#N; CO[SiH]C#N + [H]; 390
acetyl: CO[SiH2]C(C)=O; CO[SiH]C(C)=O + [H]; 377
fluoro: CO[SiH2]F; CO[SiH]F + [H]; 401
cyclobutyl: CO[SiH2]C1CCC1; CO[SiH]C1CCC1 + [H]; 389
formyl: CO[SiH2]C=O; CO[SiH]C=O + [H]; 374
propynyl: CC#C[SiH2]OC; CC#C[SiH]OC + [H]; 388
bromo: CO[SiH2]Br; CO[SiH]Br + [H]; 386

chloromethyl: FC(F)(F)COCOCCCl; FC(F)(F)COCO[CH]CCl + [H]; 392
4-cyanophenyl: N#Cc1ccc(COCOCC(F)(F)F)cc1; N#Cc1ccc([CH]OCOCC(F)(F)F)cc1 + [H]; 351
methoxycarbonyl: COC(=O)COCOCC(F)(F)F; COC(=O)[CH]OCOCC(F)(F)F + [H]; 381
dimethylphosphino: CP(C)COCOCC(F)(F)F; CP(C)[CH]OCOCC(F)(F)F + [H]; 391
bromo: FC(F)(F)COCOCBr; FC(F)(F)COCO[CH]Br + [H]; 414
chloro: FC(F)(F)COCOCCl; FC(F)(F)COCO[CH]Cl + [H]; 409
H: COCOCC(F)(F)F; [CH2]OCOCC(F)(F)F + [H]; 408